Geometry (calculated, gas phase, Å, at the energy minimum)

N#C[C@@H]1CCC[C@H]2SCC[C@@H]12, C9H13NS

Rotational constants (GHz): 1.356, 0.932, 0.643

24
N#C[C@@H]1CCC[C@H]2SCC[C@@H]12 C9H13NS
C -1.36 2.04 -0.57
H -0.29 -2.29 0.44
C -0.16 0.09 2.50
C 1.08 -1.48 -0.98
H 2.16 -0.29 -2.42
H -0.35 -0.26 3.51
C 1.61 -0.14 -1.49
H 0.17 1.12 2.54
C -1.38 -0.08 1.59
C 0.20 -1.34 0.26
H 0.47 -1.94 -1.77
H 0.83 1.79 -2.09
C 0.47 0.84 -1.71
C -0.87 -0.25 0.16
H -1.67 -0.58 -0.50
H 0.42 1.48 0.32
S 1.17 -0.92 1.76
C -0.29 1.06 -0.40
H -0.23 0.44 -2.46
H -1.93 -0.97 1.88
H -2.06 0.77 1.68
H 1.90 -2.16 -0.78
H 2.31 0.28 -0.76
N -2.23 2.80 -0.72

N#C[C@@H]1CCC[C@H]2SCC[C@H]12, C9H13NS

Rotational constants (GHz): 1.468, 0.832, 0.647

24
N#C[C@@H]1CCC[C@H]2SCC[C@H]12 C9H13NS
C -1.53 0.77 0.87
H -2.50 1.22 0.66
H 1.53 2.24 -2.62
C -1.69 -0.68 1.34
S -0.29 2.44 -1.04
H 2.60 0.20 -1.20
C 1.40 1.98 -1.57
H 1.56 -1.68 0.60
N -0.39 -2.75 -1.61
C 0.58 -1.28 0.34
C 0.05 -2.11 -0.75
H -2.28 -0.71 2.25
H 1.15 0.72 0.76
C 0.72 0.18 -0.09
H 0.18 -0.85 2.39
C -0.65 0.79 -0.37
H -1.05 1.38 1.65
H -0.49 -2.39 1.87
H -2.24 -1.24 0.58
C -0.34 -1.35 1.58
H -1.14 0.20 -1.15
C 1.55 0.48 -1.33
H 1.15 -0.09 -2.17
H 2.12 2.54 -0.98

N#C[C@@H]1CCCC[C@@H](C=O)[C@@H]1C[C@@H]1CC[C@@]23CCCS[C@H]2OC[C@@H]13, C20H29NO2S

Rotational constants (GHz): 0.507, 0.113, 0.107

53
N#C[C@@H]1CCCC[C@@H](C=O)[C@@H]1C[C@@H]1CC[C@@]23CCCS[C@H]2OC[C@@H]13 C20H29NO2S
C 3.83 -0.48 1.15
H 0.80 -0.37 2.72
H 1.55 -3.38 -0.16
N -2.68 1.27 1.59
H -4.09 0.12 -0.49
H -2.73 3.91 -0.84
H -5.34 1.04 -2.60
H -4.37 -0.92 -1.86
O -1.55 -0.83 -3.89
C 1.52 -1.21 0.11
H 0.27 -0.52 -2.04
C -4.13 2.50 -1.61
C -1.34 0.82 -1.63
C -2.70 2.99 -1.42
C 0.97 -2.63 0.38
H 3.16 -2.93 1.50
C 1.57 0.13 2.14
H -2.27 3.23 -2.39
C -1.73 2.01 -0.74
H -1.32 1.21 -2.65
H 5.06 -2.52 2.75
C -4.28 1.17 -2.36
H 0.16 1.61 1.40
H -0.48 -0.57 0.54
H -2.09 -1.04 -0.81
H -2.70 -2.14 -2.89
H 2.11 -1.19 -0.80
H 4.22 0.39 3.09
C 0.93 0.95 1.03
C -3.82 -0.03 -1.54
H 4.33 -1.18 0.47
H 0.80 1.09 -1.65
C 2.41 -2.31 2.02
S 2.90 -2.28 3.75
H -4.61 2.40 -0.63
C 2.39 -0.93 1.37
H -0.08 -2.74 0.15
O 1.13 -2.85 1.79
H 2.17 0.72 2.82
H 5.65 -0.18 2.27
C -2.32 -0.36 -1.64
H 5.11 -1.58 4.23
H -3.75 1.21 -3.31
C 4.58 -1.71 3.29
H 1.69 1.56 0.52
C 0.09 0.31 -1.36
C 4.61 -0.42 2.48
C -2.16 -1.17 -2.90
H -0.81 2.57 -0.53
C -2.25 1.60 0.57
C 0.41 -0.13 0.07
H -4.68 3.28 -2.14
H 3.87 0.50 0.67

N#C[C@@H]1CCCC[C@@H](C=O)[C@@H]1C[C@@H]1CC[C@]23CCCS[C@H]2OC[C@H]13, C20H29NO2S

Rotational constants (GHz): 0.472, 0.124, 0.114

53
N#C[C@@H]1CCCC[C@@H](C=O)[C@@H]1C[C@@H]1CC[C@]23CCCS[C@H]2OC[C@H]13 C20H29NO2S
O 1.08 -0.05 2.45
N 1.69 2.96 -2.30
H -1.50 1.54 -1.66
C -3.48 1.15 2.59
C -2.98 -1.34 -0.36
H -2.87 -2.17 0.34
H 5.46 0.14 -1.12
C 3.76 -1.14 0.75
C 4.52 -1.67 -0.47
H -1.52 -2.31 -1.69
C 1.72 0.16 -0.32
H -4.17 -0.78 1.96
C 0.58 -0.33 -1.23
C 2.19 2.06 -1.78
H -2.46 -0.75 2.39
C -1.55 1.75 -0.59
H -0.81 2.52 -0.35
C -2.87 -0.01 0.42
H -2.65 1.82 2.35
H 4.19 -0.20 1.09
H 1.78 -1.93 2.50
C 3.59 0.06 -2.14
H -3.94 -1.44 -0.85
C -1.79 -1.32 -1.32
H 3.91 -1.85 1.57
C -3.26 -0.19 1.89
H 3.53 1.32 -0.41
H 0.92 -1.20 -1.79
H -3.90 0.83 -1.30
C -1.40 0.46 0.24
H 5.46 -2.09 -0.14
C 1.64 -0.99 1.94
O -2.83 2.26 -0.26
H -0.95 0.70 1.20
C 2.81 0.90 -1.12
C -4.79 1.82 2.17
C -3.68 1.12 -0.26
C -0.68 -0.70 -0.46
H -4.74 2.89 2.31
C 4.81 -0.62 -1.54
S -5.27 1.48 0.45
H 2.92 -0.68 -2.60
H -3.49 1.02 3.67
H -5.62 1.43 2.77
H -1.99 -0.69 -2.18
H 3.95 -2.49 -0.91
H 1.92 -1.95 0.10
H -0.43 -1.43 0.31
C 2.24 -1.00 0.55
H 3.92 0.71 -2.95
H 0.34 0.44 -1.96
H 5.38 -1.10 -2.34
H 1.31 0.90 0.37